# Geometry, computed (isolated molecules, Å, at the energy minimum)

38
C16H16F3NO2
C -0.803 -0.174 0.590
C -1.381 -1.490 0.149
O -0.262 -1.698 -0.730
C 3.792 0.926 -1.020
H -1.105 1.385 2.050
H -3.390 0.968 2.287
C -1.333 0.331 1.908
C -3.457 -0.198 0.475
C 5.823 2.377 -2.137
H -1.066 0.541 -0.194
C 0.528 -0.789 0.121
H -1.217 -3.581 0.778
C 2.783 0.120 -0.331
C -4.969 -0.224 0.527
H -0.902 -0.211 2.750
F -5.490 -0.549 -0.664
N 6.059 1.770 -0.973
H -1.534 -2.494 2.168
F -5.451 -1.086 1.421
F -5.455 0.987 0.846
C -2.885 -1.490 -0.136
H 1.033 -1.366 0.902
C 5.058 1.065 -0.445
H -3.137 -0.746 2.514
H 2.625 1.483 -2.748
H 1.070 0.581 -1.487
H -3.246 -1.674 -1.146
O -3.087 -2.616 0.739
C 3.576 1.568 -2.242
C -1.689 -2.652 1.098
C 1.486 0.033 -0.648
H 5.268 0.577 0.500
H 6.645 2.943 -2.555
C -2.878 0.099 1.878
C 4.604 2.302 -2.806
H -3.226 0.620 -0.213
H 3.142 -0.447 0.522
H 4.474 2.807 -3.752
SMILES: FC(F)(F)[C@H]1CC[C@H]2[C@H](/C=C/c3cccnc3)O[C@@]23CO[C@@H]13